Conformers, calculated (isolated molecules, atoms numbered as in the SMILES, hydrogens last, ±0.1 kcal/mol)

**C#CCSSCC(N)=O**

conformer,shape,ΔE (kcal/mol)
1,C2-C3-S4-S5 51°; C3-S4-S5-C6 83°; S4-S5-C6-C7 -79°; S5-C6-C7-N8 -23°; C6-C7-N8-H15 -179°,0.00
2,C2-C3-S4-S5 69°; C3-S4-S5-C6 -89°; S4-S5-C6-C7 -78°; S5-C6-C7-N8 76°; C6-C7-N8-H15 -170°,0.85
3,C2-C3-S4-S5 71°; C3-S4-S5-C6 -84°; S4-S5-C6-C7 104°; S5-C6-C7-N8 21°; C6-C7-N8-H15 -174°,0.94
4,C2-C3-S4-S5 63°; C3-S4-S5-C6 84°; S4-S5-C6-C7 60°; S5-C6-C7-N8 36°; C6-C7-N8-H15 -174°,1.27
5,C2-C3-S4-S5 -179°; C3-S4-S5-C6 -85°; S4-S5-C6-C7 -63°; S5-C6-C7-N8 -32°; C6-C7-N8-H15 16°,1.36

**OCC1CCN(c2ccccc2)CC1**

conformer,shape,ΔE (kcal/mol)
1,H15-O1-C2-C3 -177°; O1-C2-C3-C4 65°; C5-N6-C7-C8 21°,0.00
2,H15-O1-C2-C3 179°; O1-C2-C3-C4 -58°; C5-N6-C7-C8 -171°,0.20
3,H15-O1-C2-C3 -178°; O1-C2-C3-C4 -62°; C5-N6-C7-C8 -151°,0.54
4,H15-O1-C2-C3 66°; O1-C2-C3-C4 58°; C5-N6-C7-C8 -31°,0.74
5,H15-O1-C2-C3 71°; O1-C2-C3-C4 64°; C5-N6-C7-C8 -156°,0.79

**C#CC/C=C/C=C/c1ccccc1**

conformer,shape,ΔE (kcal/mol)
1,C2-C3-C4-C5 0°; C4-C5-C6-C7 180°; C6-C7-C8-C9 3°,0.00
2,C2-C3-C4-C5 -124°; C4-C5-C6-C7 -180°; C6-C7-C8-C9 1°,0.60
3,C2-C3-C4-C5 0°; C4-C5-C6-C7 -33°; C6-C7-C8-C9 -14°,3.18
4,C2-C3-C4-C5 -122°; C4-C5-C6-C7 -32°; C6-C7-C8-C9 -11°,3.69

**C#CC/C=C/C=C\c1ccccc1**

conformer,shape,ΔE (kcal/mol)
1,C2-C3-C4-C5 -3°; C4-C5-C6-C7 -176°; C6-C7-C8-C9 -142°,0.00
2,C2-C3-C4-C5 -127°; C4-C5-C6-C7 -177°; C6-C7-C8-C9 -140°,0.72
3,C2-C3-C4-C5 -123°; C4-C5-C6-C7 176°; C6-C7-C8-C9 -41°,0.77
4,C2-C3-C4-C5 1°; C4-C5-C6-C7 -43°; C6-C7-C8-C9 -43°,3.82
5,C2-C3-C4-C5 -117°; C4-C5-C6-C7 -42°; C6-C7-C8-C9 -39°,4.32

**F[C@H]1CC[C@@H]1c1ccco1**

conformer,shape,ΔE (kcal/mol)
1,C4-C5-C6-C7 131°,0.00
2,C4-C5-C6-C7 -54°,1.45
3,C4-C5-C6-C7 132°,2.95
4,C4-C5-C6-C7 9°,3.08

**O=C[C@H](/C=C\c1ccc(F)cc1)C(F)F**

conformer,shape,ΔE (kcal/mol)
1,O1-C2-C3-C4 -102°; C2-C3-C4-C5 105°; C4-C5-C6-C7 -39°; C2-C3-C13-F14 62°,0.00
2,O1-C2-C3-C4 92°; C2-C3-C4-C5 122°; C4-C5-C6-C7 -137°; C2-C3-C13-F14 177°,0.39
3,O1-C2-C3-C4 137°; C2-C3-C4-C5 117°; C4-C5-C6-C7 -134°; C2-C3-C13-F14 -168°,0.45
4,O1-C2-C3-C4 -33°; C2-C3-C4-C5 106°; C4-C5-C6-C7 -47°; C2-C3-C13-F14 57°,0.58
5,O1-C2-C3-C4 -118°; C2-C3-C4-C5 102°; C4-C5-C6-C7 -38°; C2-C3-C13-F14 179°,0.63